Conformers, calculated (isolated molecules, atoms numbered as in the SMILES, hydrogens last, from a machine-learned potential, ±0.1 kcal/mol)

CC#CCN

conformer: shape; energy above the lowest (kcal/mol)
1: C3-C4-N5-H11 58°; 0.00
2: C3-C4-N5-H11 175°; 1.43

C[C@H](c1cc(Br)n[nH]1)[C@@]1(C(F)F)CCCC[C@@](Br)(C(C)(C)C)CC1

conformer: shape | energy above the lowest (kcal/mol)
1: C1-C2-C3-C4 134°; C1-C2-C9-C10 83°; C2-C9-C10-F11 -173°; C16-C17-C19-C20 -171° | 0.00
2: C1-C2-C3-C4 -42°; C1-C2-C9-C10 -88°; C2-C9-C10-F11 -58°; C16-C17-C19-C20 72° | 0.39
3: C1-C2-C3-C4 -39°; C1-C2-C9-C10 -173°; C2-C9-C10-F11 -74°; C16-C17-C19-C20 -171° | 0.85
4: C1-C2-C3-C4 -48°; C1-C2-C9-C10 75°; C2-C9-C10-F11 -176°; C16-C17-C19-C20 -172° | 0.88
5: C1-C2-C3-C4 -37°; C1-C2-C9-C10 178°; C2-C9-C10-F11 43°; C16-C17-C19-C20 72° | 2.07

CC[C@H]1CC[C@H](c2ccc(C#N)cc2)C1

1: C1-C2-C3-C4 179°; C5-C6-C7-C8 116° | 0.00
2: C1-C2-C3-C4 176°; C5-C6-C7-C8 -63° | 0.01
3: C1-C2-C3-C4 64°; C5-C6-C7-C8 111° | 0.10
4: C1-C2-C3-C4 177°; C5-C6-C7-C8 160° | 0.61
5: C1-C2-C3-C4 61°; C5-C6-C7-C8 -163° | 0.78

CC[C@H]1CC[C@@H](c2ccc(C#N)cc2)C1

1: C1-C2-C3-C4 63°; C5-C6-C7-C8 -123° | 0.00
2: C1-C2-C3-C4 179°; C5-C6-C7-C8 52° | 0.09
3: C1-C2-C3-C4 64°; C5-C6-C7-C8 52° | 0.09
4: C1-C2-C3-C4 178°; C5-C6-C7-C8 -49° | 0.67
5: C1-C2-C3-C4 -56°; C5-C6-C7-C8 -123° | 0.94

C=CC/C=C\C(=O)OCCc1ccccc1

1: C1-C2-C3-C4 114°; C2-C3-C4-C5 92°; C4-C5-C6-O7 -11°; C5-C6-O8-C9 180°; C6-O8-C9-C10 -82° | 0.00
2: C1-C2-C3-C4 -13°; C2-C3-C4-C5 114°; C4-C5-C6-O7 3°; C5-C6-O8-C9 178°; C6-O8-C9-C10 -82° | 0.36
3: C1-C2-C3-C4 13°; C2-C3-C4-C5 -115°; C4-C5-C6-O7 1°; C5-C6-O8-C9 -179°; C6-O8-C9-C10 -82° | 0.40
4: C1-C2-C3-C4 -114°; C2-C3-C4-C5 -92°; C4-C5-C6-O7 8°; C5-C6-O8-C9 179°; C6-O8-C9-C10 -178° | 0.58
5: C1-C2-C3-C4 -115°; C2-C3-C4-C5 -99°; C4-C5-C6-O7 13°; C5-C6-O8-C9 -180°; C6-O8-C9-C10 176° | 0.59

CC(=O)N[C@H]1O[C@H](N(C(C)=O)[C@H](C)CP(C)C)[C@](C)(Cl)S1

1: C1-C2-N4-C5 -175°; C2-N4-C5-O6 81°; O6-C7-N8-C9 140°; C7-N8-C9-C10 -175°; C7-N8-C12-C13 -135° | 0.00
2: C1-C2-N4-C5 12°; C2-N4-C5-O6 79°; O6-C7-N8-C9 140°; C7-N8-C9-C10 -175°; C7-N8-C12-C13 -131° | 0.80
3: C1-C2-N4-C5 -174°; C2-N4-C5-O6 91°; O6-C7-N8-C9 123°; C7-N8-C9-C10 -173°; C7-N8-C12-C13 -135° | 1.86
4: C1-C2-N4-C5 -175°; C2-N4-C5-O6 82°; O6-C7-N8-C9 121°; C7-N8-C9-C10 13°; C7-N8-C12-C13 -131° | 2.27
5: C1-C2-N4-C5 -172°; C2-N4-C5-O6 160°; O6-C7-N8-C9 130°; C7-N8-C9-C10 -173°; C7-N8-C12-C13 -134° | 4.84